## Bond dissociation enthalpies of O=C(CC(F)(F)F)NCF, calculated (isolated molecules, 298.15 K, ±0.5 kcal/mol)

{"bond": "C-C", "radicals_formed": "O=[C]NCF + [CH2]C(F)(F)F", "bond_dissociation_enthalpy_kcal_per_mol": 88.3}
{"bond": "C-C", "radicals_formed": "[CH2]C(=O)NCF + F[C](F)F", "bond_dissociation_enthalpy_kcal_per_mol": 94.4}
{"bond": "C-F", "radicals_formed": "O=C(C[C](F)F)NCF + [F] (fluorine atom)", "bond_dissociation_enthalpy_kcal_per_mol": 126.9}
{"bond": "C-N", "radicals_formed": "O=[C]CC(F)(F)F + [NH]CF", "bond_dissociation_enthalpy_kcal_per_mol": 96.6}
{"bond": "C-N", "radicals_formed": "[NH]C(=O)CC(F)(F)F + [CH2]F", "bond_dissociation_enthalpy_kcal_per_mol": 102.1}
{"bond": "C-F", "radicals_formed": "[CH2]NC(=O)CC(F)(F)F + [F] (fluorine atom)", "bond_dissociation_enthalpy_kcal_per_mol": 108.9}
{"bond": "C-H", "radicals_formed": "O=C([CH]C(F)(F)F)NCF + [H] (hydrogen atom)", "bond_dissociation_enthalpy_kcal_per_mol": 100.3}
{"bond": "N-H", "radicals_formed": "O=C(CC(F)(F)F)[N]CF + [H] (hydrogen atom)", "bond_dissociation_enthalpy_kcal_per_mol": 110.7}
{"bond": "C-H", "radicals_formed": "O=C(CC(F)(F)F)N[CH]F + [H] (hydrogen atom)", "bond_dissociation_enthalpy_kcal_per_mol": 99.3}